## Computed geometry (gas phase, Å, at the energy minimum)

12
C4H2F3NOS
H 1.5742 0.7935 0.5106
O -0.2844 -1.0206 -0.8174
C 0.5068 0.8165 0.6273
C -0.4459 0.0239 0.0601
N -1.7391 0.2727 0.3850
F 0.8665 -2.3685 -2.0308
H -2.7060 1.6625 1.6233
S -0.2724 1.9531 1.6395
C -1.7865 1.2740 1.2172
F 1.7379 -1.7073 -0.1783
C 0.9654 -1.3499 -1.2042
F 1.5834 -0.3499 -1.8323
SMILES: FC(F)(F)Oc1cscn1

17
C7H8ClN
C -1.6932 0.5486 -1.4153
C -1.8683 0.2967 -2.5802
C -0.2636 0.1343 2.0255
H 3.0116 -0.6203 -0.0583
Cl 1.6660 -2.5338 0.0298
H -2.0321 0.0795 -3.6065
H -2.3844 0.6940 0.5554
C 2.0586 -0.8321 0.4154
C 0.9828 0.1049 -0.0898
H 2.1732 -0.7753 1.4948
N -0.1516 0.3460 3.1570
H 1.3159 1.1308 0.0876
H -0.6866 -1.1375 0.4407
H 0.8545 -0.0246 -1.1638
C -0.3755 -0.1014 0.5823
H -1.1501 1.8645 0.1268
C -1.4572 0.8255 -0.0016
SMILES: C#CC[C@H](C#N)CCCl

62
C21H39NO
H 3.8619 -1.5945 -1.5568
C 5.0245 1.6611 1.5803
C -4.7716 1.2227 -0.9223
H 3.4732 0.0619 -1.9631
C -2.5711 -2.3481 -2.8925
H 0.5885 1.3270 1.8453
C 2.8265 1.5484 0.3354
C -1.6300 -0.4349 1.8486
C 0.6223 0.5642 1.0635
H -2.3699 0.9791 -2.0256
C -2.7751 -0.0325 -1.9065
C -2.4870 0.0618 0.6636
H -2.7912 0.6083 3.3799
C -0.1515 -0.6701 1.5166
H 2.1477 -1.7703 0.0350
C 2.0837 0.2770 0.7333
H 6.9738 2.1168 0.7607
H -1.0317 -0.5183 -0.8156
H -4.0586 2.0548 -1.0128
H 4.7741 2.6894 1.8521
C 3.5745 -0.6347 -1.1269
C -1.9229 -2.7726 -1.5887
H -1.2501 -0.7060 -3.2674
H 0.1492 1.0088 0.1805
H -4.9663 1.6030 1.0608
H -2.3101 1.1372 0.5392
H 2.5547 -0.1186 1.6409
H 1.4100 -0.6544 -1.0966
H -2.8277 -0.5112 -4.0169
H -5.7349 1.5970 -1.2719
H -4.1251 -0.1923 2.0578
C 6.5385 1.5017 1.5498
H -1.1656 0.1654 3.8798
C -2.1134 -0.6159 -0.6539
H -3.6416 -2.5545 -2.8410
H -4.7721 -0.8369 -1.5601
C -3.9799 -0.1690 0.9793
H 6.9854 1.8059 2.4951
H 2.4392 1.8816 -0.6323
C 4.6557 -0.1149 -0.1885
C -1.7619 0.5172 3.0371
H -2.1438 -3.8101 -1.3451
H -4.6457 0.3349 -2.8547
N -4.9481 0.7898 0.4619
H -2.1616 -2.9360 -3.7158
H -4.2398 -1.1653 0.6232
O -2.4057 -2.0019 -0.5035
H 4.6024 1.0219 2.3626
H -0.0778 -1.4554 0.7630
H 0.3335 -1.0695 2.4133
H 4.7064 -0.7634 0.6931
H 2.6118 2.3502 1.0467
C 4.3478 1.3252 0.2535
H -2.0373 -1.4071 2.1432
C -2.3227 -0.8608 -3.1147
H 5.6357 -0.1620 -0.6639
H -0.8316 -2.6585 -1.6610
H -1.4144 1.5178 2.7767
C 2.2357 -0.7674 -0.3864
C -4.2986 0.1046 -1.8446
H 4.7512 2.0037 -0.5057
H 6.8284 0.4685 1.3631
SMILES: CC[C@H]1CCC[C@H](CC[C@@H](C)[C@@H]2CNCC[C@@H]3CCCO[C@@H]32)C1

16
C4H10N2
H 2.0579 0.4983 -0.5311
C 1.8250 0.1927 0.4788
H -2.3517 0.4298 -0.9027
H 1.0004 1.1294 2.3241
C -1.7233 0.2702 -0.0289
H 0.7454 -1.3472 -1.5636
H -0.8880 -1.0334 -2.1637
N -0.3562 0.0497 -0.4745
H 0.5773 1.9681 0.7427
H -1.7606 1.1611 0.5949
H 2.5580 -0.4167 0.9845
C 0.9300 1.0808 1.2485
N 0.4298 -0.1955 0.7217
H -2.1069 -0.5807 0.5465
C -0.2862 -1.1679 -1.2673
H -0.6510 -2.0387 -0.7099
SMILES: CN(C)N1CC1

25
C8H14O2Si
H 2.7527 0.6138 2.7440
C 2.9277 0.5882 1.6673
H 0.2845 2.4424 2.2125
C -0.8322 -1.1841 0.1885
H 3.6129 1.4019 1.4245
H -3.8677 -2.5266 -2.5935
H -0.4457 2.4689 0.6080
H 1.1302 3.2253 0.8790
O -2.4699 -1.8874 -1.2928
O -2.4876 0.2698 -0.6434
H 2.3104 1.4299 -1.4414
C -2.0050 -0.8355 -0.6042
C 0.4993 2.3758 1.1448
H -4.4359 -1.2467 -1.4843
Si 1.3218 0.7548 0.7245
H -0.1573 -0.6830 2.2346
C 0.1560 -1.9763 0.4507
H -3.3706 -0.8278 -2.8356
H 2.0772 -0.3171 -1.3864
H 3.4287 -0.3522 1.4335
H 0.7007 0.7488 -1.6723
C -3.6135 -1.5940 -2.1041
C 1.6319 0.6410 -1.1135
C 0.1648 -0.6387 1.1930
H 0.6866 -2.8913 0.2667
SMILES: COC(=O)C1=C[C@H]1[Si](C)(C)C

22
C7H9N3O2S
C -0.6882 3.4329 -1.2398
C -0.9725 1.0738 -0.0632
N -1.8621 2.0103 0.2723
H 1.5753 -0.9159 -0.4324
H 1.0016 2.4841 -2.1849
O -0.9090 -1.6356 -1.4531
H -2.4125 3.9596 -0.0541
S -0.6556 -1.6061 -0.0538
C 1.5817 -1.9411 1.5713
N -1.1309 -0.1444 0.5759
C 1.6801 -2.9695 0.4867
H -0.5769 4.3895 -1.7244
C -1.7002 3.1904 -0.3220
C 0.1769 2.3802 -1.4925
C 1.0662 -1.6262 0.1995
H 0.8441 -2.1134 2.3400
N 0.0570 1.1927 -0.8992
H 2.6386 -3.1606 0.0315
H 1.0085 -3.8114 0.5498
H -1.9280 -0.2178 1.1903
H 2.4746 -1.4194 1.8775
O -1.2687 -2.5520 0.8246
SMILES: O=S(=O)(Nc1ncccn1)C1CC1